Effects of one substituent, calculated (gas phase, 298.15 K, ±0.6 kcal/mol)

Bond dissociation enthalpy:

substituent: molecule, product, bond dissociation enthalpy (kcal/mol)
- hydroxy: C#CC(N)C(=O)OCO, C#C[C](N)C(=O)OCO + [H], 71.1
- carbamoyl: C#CC(N)C(=O)OCC(N)=O, C#C[C](N)C(=O)OCC(N)=O + [H], 72.5
- formyl: C#CC(N)C(=O)OCC=O, C#C[C](N)C(=O)OCC=O + [H], 71.3
- dimethylamino: C#CC(N)C(=O)OCN(C)C, C#C[C](N)C(=O)OCN(C)C + [H], 71.1
- fluoro: C#CC(N)C(=O)OCF, C#C[C](N)C(=O)OCF + [H], 70.7
- cyclopropyl: C#CC(N)C(=O)OCC1CC1, C#C[C](N)C(=O)OCC1CC1 + [H], 71.9
- bromo: C#CC(N)C(=O)OCBr, C#C[C](N)C(=O)OCBr + [H], 70.5
- vinyl: C#CC(N)C(=O)OCC=C, C#C[C](N)C(=O)OCC=C + [H], 71.4
- acetoxy: C#CC(N)C(=O)OCOC(C)=O, C#C[C](N)C(=O)OCOC(C)=O + [H], 72.2
- hydroxymethyl: C#CC(N)C(=O)OCCO, C#C[C](N)C(=O)OCCO + [H], 71.0
- methyl: C#CC(N)C(=O)OCC, C#C[C](N)C(=O)OCC + [H], 71.7
- amino: C#CC(N)C(=O)OCN, C#C[C](N)C(=O)OCN + [H], 71.7
- ethyl: C#CC(N)C(=O)OCCC, C#C[C](N)C(=O)OCCC + [H], 72.2
- acetyl: C#CC(N)C(=O)OCC(C)=O, C#C[C](N)C(=O)OCC(C)=O + [H], 71.7
- acetamido: C#CC(N)C(=O)OCNC(C)=O, C#C[C](N)C(=O)OCNC(C)=O + [H], 72.5
- methylsulfonyl: C#CC(N)C(=O)OCS(C)(=O)=O, C#C[C](N)C(=O)OCS(C)(=O)=O + [H], 71.1
- H: C#CC(N)C(=O)OC, C#C[C](N)C(=O)OC + [H], 71.7
- methylthio: C#CC(N)C(=O)OCSC, C#C[C](N)C(=O)OCSC + [H], 72.3
- methoxycarbonyl: C#CC(N)C(=O)OCC(=O)OC, C#C[C](N)C(=O)OCC(=O)OC + [H], 71.0
- mercapto: C#CC(N)C(=O)OCS, C#C[C](N)C(=O)OCS + [H], 73.4
- isopropyl: C#CC(N)C(=O)OCC(C)C, C#C[C](N)C(=O)OCC(C)C + [H], 72.1
- tert-butyl: C#CC(N)C(=O)OCC(C)(C)C, C#C[C](N)C(=O)OCC(C)(C)C + [H], 71.6
- aminomethyl: C#CC(N)C(=O)OCCN, C#C[C](N)C(=O)OCCN + [H], 71.6
- ethynyl: C#CCOC(=O)C(N)C#C, C#CCOC(=O)[C](N)C#C + [H], 71.5
- cyano: C#CC(N)C(=O)OCC#N, C#C[C](N)C(=O)OCC#N + [H], 70.7
- nitro: C#CC(N)C(=O)OC[N+](=O)[O-], C#C[C](N)C(=O)OC[N+](=O)[O-] + [H], 72.5
- carboxy: C#CC(N)C(=O)OCC(=O)O, C#C[C](N)C(=O)OCC(=O)O + [H], 71.5
- methoxy: C#CC(N)C(=O)OCOC, C#C[C](N)C(=O)OCOC + [H], 72.0
- benzyl: C#CC(N)C(=O)OCCc1ccccc1, C#C[C](N)C(=O)OCCc1ccccc1 + [H], 71.8
- trifluoromethyl: C#CC(N)C(=O)OCC(F)(F)F, C#C[C](N)C(=O)OCC(F)(F)F + [H], 70.9
- chloro: C#CC(N)C(=O)OCCl, C#C[C](N)C(=O)OCCl + [H], 70.7
- phenyl: C#CC(N)C(=O)OCc1ccccc1, C#C[C](N)C(=O)OCc1ccccc1 + [H], 71.5

Oxime formation with NO:

substituent: molecule, product, reaction enthalpy (kcal/mol)
- ethynyl: C#CCC(=O)COP(=O)(OC)OC, C#CCC(COP(=O)(OC)OC)=NO + O, -10.5
- hydroxymethyl: COP(=O)(OC)OCC(=O)CCO, COP(=O)(OC)OCC(CCO)=NO + O, -7.7
- methylthio: COP(=O)(OC)OCC(=O)CSC, COP(=O)(OC)OCC(CSC)=NO + O, -10.9
- phenyl: COP(=O)(OC)OCC(=O)Cc1ccccc1, COP(=O)(OC)OCC(Cc1ccccc1)=NO + O, -11.3
- mercapto: COP(=O)(OC)OCC(=O)CS, COP(=O)(OC)OCC(CS)=NO + O, -12.2
- bromo: COP(=O)(OC)OCC(=O)CBr, COP(=O)(OC)OCC(CBr)=NO + O, -12.1
- H: COP(=O)(OC)OCC(C)=O, COP(=O)(OC)OCC(C)=NO + O, -11.6